Vibrations, calculated (isolated molecules, harmonic)

c1cc2c(o1)[C@@H](O[C@@]13CCCC[C@@H]1SCCC3)CSCC2, C17H24O2S2:

Vibrational wavenumbers, cm⁻¹: 19, 40, 53, 80, 92, 125, 134, 141, 149, 176, 204, 211, 256, 285, 294, 312, 335, 343, 365, 372, 388, 440, 445, 462, 498, 515, 519, 552, 595, 624, 642, 676, 688, 697, 713, 738, 753, 774, 790, 827, 833, 860, 862, 869, 873, 900, 912, 920, 939, 945, 974, 984, 998, 1024, 1028, 1050, 1060, 1069, 1076, 1082, 1096, 1101, 1102, 1139, 1150, 1158, 1173, 1188, 1195, 1197, 1208, 1234, 1247, 1251, 1261, 1273, 1279, 1286, 1303, 1311, 1326, 1331, 1344, 1355, 1364, 1368, 1370, 1392, 1393, 1395, 1398, 1403, 1457, 1472, 1476, 1484, 1486, 1488, 1493, 1496, 1506, 1509, 1509, 1547, 1665, 3025, 3030, 3037, 3042, 3046, 3046, 3050, 3052, 3056, 3057, 3067, 3074, 3074, 3078, 3084, 3087, 3090, 3096, 3099, 3109, 3111, 3128, 3251, 3288
Zero-point energy: 10.528 eV
Entropy at 298.15 K (vibrations below 60 cm^-1 counted as 60): 586.4 J/(mol K)
Rotational constants (GHz): 0.466, 0.185, 0.147

c1cc2c(o1)[C@@H](O[C@]13CCCC[C@@H]1SCCC3)CSCC2, C17H24O2S2:

Vibrational wavenumbers, cm⁻¹: 27, 39, 59, 69, 102, 128, 145, 157, 181, 218, 232, 242, 275, 283, 289, 305, 316, 332, 343, 359, 391, 415, 438, 468, 485, 511, 559, 578, 590, 620, 635, 670, 698, 708, 713, 725, 757, 765, 804, 838, 847, 865, 867, 877, 883, 910, 914, 925, 932, 966, 971, 978, 996, 1020, 1032, 1044, 1058, 1074, 1077, 1088, 1097, 1104, 1113, 1140, 1154, 1163, 1176, 1186, 1199, 1209, 1218, 1219, 1245, 1252, 1259, 1264, 1289, 1296, 1304, 1318, 1330, 1337, 1349, 1355, 1367, 1371, 1378, 1385, 1390, 1393, 1397, 1399, 1457, 1470, 1475, 1478, 1480, 1483, 1485, 1488, 1493, 1496, 1505, 1546, 1665, 3007, 3016, 3019, 3022, 3025, 3028, 3034, 3038, 3040, 3043, 3053, 3056, 3064, 3064, 3078, 3079, 3088, 3092, 3094, 3104, 3107, 3116, 3249, 3286
Zero-point energy: 10.525 eV
Entropy at 298.15 K (vibrations below 60 cm^-1 counted as 60): 578.6 J/(mol K)
Rotational constants (GHz): 0.372, 0.255, 0.212